Electron affinities of radicals (calculated, gas phase, 298.15 K, ±2 kJ/mol)

radical: anion | electron affinity (kJ/mol)
O=C[C]1NC1F: O=C[C-]1NC1F | 196
[O]Oc1ccc(CO)cc1: [O-]Oc1ccc(CO)cc1 | 208
C=C[CH]S(=O)(=O)NCC=O: C=C[CH-]S(=O)(=O)NCC=O | 213
[O]Cc1ccc(OO)cc1: [O-]Cc1ccc(OO)cc1 | 219
C=CCS(=O)(=O)N[CH]C=O: C=CCS(=O)(=O)N[CH-]C=O | 221
C[N+](C)([O-])C[CH]C#N: C[N+](C)([O-])C[CH-]C#N | 222
[CH2]C(=O)OCNC(=O)c1cccc(C=O)c1: [CH2-]C(=O)OCNC(=O)c1cccc(C=O)c1 | 236
O=CC1[N]C1F: O=CC1[N-]C1F | 253
C=CCS(=O)(=O)[N]CC=O: C=CCS(=O)(=O)[N-]CC=O | 334
COC(=O)OC1=C[N]N=N1: COC(=O)Oc1c[n-]nn1 | 336
CC(=O)OC[N]C(=O)c1cccc(C=O)c1: CC(=O)OC[N-]C(=O)c1cccc(C=O)c1 | 340